# Computed enthalpies of homolysis of CC(O)CCl (gas phase, 298.15 K, machine-learned potential, ±0.4 kcal/mol)

bond: radicals formed | enthalpy of homolysis (kcal/mol)
- O-H: CC([O])CCl + hydrogen atom ([H]) | 108.0
- C-H: [CH2]C(O)CCl + hydrogen atom ([H]) | 102.8
- C-H: CC(O)[CH]Cl + hydrogen atom ([H]) | 99.4
- C-O: C[CH]CCl + hydroxyl radical ([OH]) | 95.4
- C-H: C[C](O)CCl + hydrogen atom ([H]) | 93.3
- C-C: C[CH]O + [CH2]Cl | 86.8
- C-C: methyl radical ([CH3]) + O[CH]CCl | 86.7
- C-Cl: [CH2]C(C)O + chlorine atom ([Cl]) | 86.7